Calculated deprotonation enthalpies (isolated molecules, 298.15 K, machine-learned potential, ±0.02 eV):

N#CCC(=S)OCO

ion formed: atom, deprotonation enthalpy (eV)
- N#C[CH-]C(=S)OCO: C, 13.939

COC(=O)c1ccc2c(C(F)(F)F)c[nH]c2c1

- COC(=O)c1ccc2c(C(F)(F)F)c[n-]c2c1: N, 14.347

C#CC=CC=O

- [C-]#CC=CC=O: C, 15.557

COC(C)(O)C(C)C

- COC(C)([O-])C(C)C: O, 15.734